## Calculated reaction enthalpies from bond strengths (isolated molecules, 298.15 K, bond dissociation enthalpies in kJ/mol, ±2 kJ/mol)

CC(CBr)CC#N + hydrogen peroxide, OO -> methanol, CO + N#CCC(O)CBr; broken C-C in CC(CBr)CC#N 369, O-O in hydrogen peroxide, OO 210; formed C-O in methanol, CO 384, C-O in N#CCC(O)CBr 395; ΔH 579 - 779 = -200 kJ/mol